## Calculated conformers (gas phase, atoms numbered as in the SMILES, hydrogens last, from a machine-learned potential, ±0.1 kcal/mol)

### C[Si](C)(C)[C@@]1(CO)CC[C@@H](O)C1

conformer: shape | ΔE (kcal/mol)
- 1: C1-Si2-C5-C6 -64°; Si2-C5-C6-O7 177°; C5-C6-O7-H24 179°; C9-C10-O11-H30 -61° | 0.00
- 2: C1-Si2-C5-C6 -78°; Si2-C5-C6-O7 54°; C5-C6-O7-H24 178°; C9-C10-O11-H30 -61° | 0.08
- 3: C1-Si2-C5-C6 -173°; Si2-C5-C6-O7 -176°; C5-C6-O7-H24 179°; C9-C10-O11-H30 -71° | 0.55
- 4: C1-Si2-C5-C6 -47°; Si2-C5-C6-O7 -54°; C5-C6-O7-H24 -175°; C9-C10-O11-H30 180° | 0.62
- 5: C1-Si2-C5-C6 180°; Si2-C5-C6-O7 -65°; C5-C6-O7-H24 -172°; C9-C10-O11-H30 168° | 0.92

### C[Si](C)(C)[C@@]1(CO)CC[C@H](O)C1

- 1: C1-Si2-C5-C6 -176°; Si2-C5-C6-O7 173°; C5-C6-O7-H24 31°; C9-C10-O11-H30 51°; hydrogen bond O7-H···O11 1.91 Å | 0.00
- 2: C1-Si2-C5-C6 55°; Si2-C5-C6-O7 166°; C5-C6-O7-H24 58°; C9-C10-O11-H30 61°; hydrogen bond O7-H···O11 1.86 Å | 1.61
- 3: C1-Si2-C5-C6 51°; Si2-C5-C6-O7 161°; C5-C6-O7-H24 58°; C9-C10-O11-H30 178°; hydrogen bond O7-H···O11 1.85 Å | 1.61
- 4: C1-Si2-C5-C6 -167°; Si2-C5-C6-O7 -53°; C5-C6-O7-H24 -169°; C9-C10-O11-H30 61° | 1.84
- 5: C1-Si2-C5-C6 -60°; Si2-C5-C6-O7 177°; C5-C6-O7-H24 -177°; C9-C10-O11-H30 -58°; hydrogen bond O11-H···O7 1.92 Å | 2.46

### CC[C@@H]1CCC[C@@H]2CCC[C@@]2(O)N[C@H]1S(N)(=O)=O

- 1: C1-C2-C3-C4 -58°; C10-C11-O12-H38 78°; N13-C14-S15-N16 56°; C14-S15-N16-H41 101°; hydrogen bond O12-H···O17 2.28 Å | 0.00
- 2: C1-C2-C3-C4 -54°; C10-C11-O12-H38 -70°; N13-C14-S15-N16 -33°; C14-S15-N16-H41 160° | 3.68
- 3: C1-C2-C3-C4 -63°; C10-C11-O12-H38 73°; N13-C14-S15-N16 -167°; C14-S15-N16-H41 -106°; hydrogen bond O12-H···O18 2.03 Å | 3.86
- 4: C1-C2-C3-C4 83°; C10-C11-O12-H38 -74°; N13-C14-S15-N16 -42°; C14-S15-N16-H41 155° | 5.23
- 5: C1-C2-C3-C4 57°; C10-C11-O12-H38 72°; N13-C14-S15-N16 -164°; C14-S15-N16-H41 119°; hydrogen bond O12-H···O18 2.27 Å | 5.26

### CC[C@@H]1CCC[C@@H]2CCC[C@]2(O)N[C@H]1S(N)(=O)=O

- 1: C1-C2-C3-C4 65°; C10-C11-O12-H38 167°; N13-C14-S15-N16 -36°; C14-S15-N16-H41 -146°; hydrogen bond O12-H···O18 1.97 Å; hydrogen bond N16-H···O12 2.16 Å | 0.00
- 2: C1-C2-C3-C4 -71°; C10-C11-O12-H38 -69°; N13-C14-S15-N16 94°; C14-S15-N16-H41 75°; hydrogen bond O12-H···O18 2.08 Å; hydrogen bond N16-H···O12 2.08 Å | 0.54
- 3: C1-C2-C3-C4 -69°; C10-C11-O12-H38 152°; N13-C14-S15-N16 94°; C14-S15-N16-H41 -96° | 5.18
- 4: C1-C2-C3-C4 59°; C10-C11-O12-H38 -73°; N13-C14-S15-N16 -49°; C14-S15-N16-H41 -117°; hydrogen bond O12-H···O18 1.85 Å | 5.30
- 5: C1-C2-C3-C4 -50°; C10-C11-O12-H38 153°; N13-C14-S15-N16 -55°; C14-S15-N16-H41 -147°; hydrogen bond O12-H···O18 1.98 Å; hydrogen bond N16-H···O12 2.11 Å | 5.40

### CN[C@@H]1CC[C@]1(NO)NC(=O)c1cccc(OC#N)c1

- 1: C1-N2-C3-C4 -170°; C5-C6-N7-O8 42°; C6-N7-O8-H31 128°; C5-C6-N9-C10 70°; C6-N9-C10-O11 3°; hydrogen bond N7-H···O11 2.27 Å; hydrogen bond N9-H···N2 2.13 Å | 0.00
- 2: C1-N2-C3-C4 -170°; C5-C6-N7-O8 42°; C6-N7-O8-H31 128°; C5-C6-N9-C10 70°; C6-N9-C10-O11 2°; hydrogen bond N7-H···O11 2.29 Å; hydrogen bond N9-H···N2 2.11 Å | 0.20
- 3: C1-N2-C3-C4 -163°; C5-C6-N7-O8 177°; C6-N7-O8-H31 56°; C5-C6-N9-C10 66°; C6-N9-C10-O11 5°; hydrogen bond N9-H···N2 2.11 Å | 0.56
- 4: C1-N2-C3-C4 -61°; C5-C6-N7-O8 -45°; C6-N7-O8-H31 -52°; C5-C6-N9-C10 72°; C6-N9-C10-O11 7°; hydrogen bond O8-H···O11 1.83 Å; hydrogen bond N9-H···N2 2.10 Å | 2.21
- 5: C1-N2-C3-C4 -76°; C5-C6-N7-O8 180°; C6-N7-O8-H31 -118°; C5-C6-N9-C10 -44°; C6-N9-C10-O11 8°; hydrogen bond N2-H···O11 2.15 Å | 3.47

### C#CC/C(O)=C/C(F)(F)F

- 1: C2-C3-C4-O5 180°; C3-C4-O5-H14 -180°; C4-C6-C7-F8 0° | 0.00
- 2: C2-C3-C4-O5 67°; C3-C4-O5-H14 -180°; C4-C6-C7-F8 4° | 1.68
- 3: C2-C3-C4-O5 -40°; C3-C4-O5-H14 18°; C4-C6-C7-F8 111° | 4.02
- 4: C2-C3-C4-O5 -180°; C3-C4-O5-H14 0°; C4-C6-C7-F8 120° | 5.48